# Conformers, calculated (gas phase, atoms numbered as in the SMILES, hydrogens last, ±0.1 kcal/mol)

## C1CC[C@@H]2COCCC[C@@H]2NC1

conformer,shape,energy above the lowest (kcal/mol)
1,differs in other angles,0.00
2,differs in other angles,0.95
3,differs in other angles,1.44
4,differs in other angles,1.90
5,differs in other angles,3.64

## C1CC[C@@H]2COCCC[C@H]2NC1

conformer,shape,energy above the lowest (kcal/mol)
1,differs in other angles,0.00
2,differs in other angles,0.84
3,differs in other angles,2.28
4,differs in other angles,3.49
5,differs in other angles,4.78

## CSC[P@@H]P(C)C

conformer,shape,energy above the lowest (kcal/mol)
1,C1-S2-C3-P4 69°; S2-C3-P4-P5 75°; C3-P4-P5-C6 -104°,0.00
2,C1-S2-C3-P4 67°; S2-C3-P4-P5 77°; C3-P4-P5-C6 -87°,0.57
3,C1-S2-C3-P4 -71°; S2-C3-P4-P5 -173°; C3-P4-P5-C6 71°,0.65
4,C1-S2-C3-P4 -72°; S2-C3-P4-P5 -172°; C3-P4-P5-C6 -95°,0.83
5,C1-S2-C3-P4 -171°; S2-C3-P4-P5 80°; C3-P4-P5-C6 -103°,0.94

## C=C[C@@H](OC/C=C\[C@@H]1CO1)OC(F)(F)F

conformer,shape,energy above the lowest (kcal/mol)
1,C1-C2-C3-O4 10°; C2-C3-O4-C5 -171°; C3-O4-C5-C6 179°; O4-C5-C6-C7 -135°; C6-C7-C8-C9 -148°,0.00
2,C1-C2-C3-O4 129°; C2-C3-O4-C5 -170°; C3-O4-C5-C6 -88°; O4-C5-C6-C7 144°; C6-C7-C8-C9 94°,0.60
3,C1-C2-C3-O4 128°; C2-C3-O4-C5 -172°; C3-O4-C5-C6 175°; O4-C5-C6-C7 159°; C6-C7-C8-C9 86°,0.64
4,C1-C2-C3-O4 7°; C2-C3-O4-C5 -171°; C3-O4-C5-C6 174°; O4-C5-C6-C7 154°; C6-C7-C8-C9 88°,0.83
5,C1-C2-C3-O4 132°; C2-C3-O4-C5 -170°; C3-O4-C5-C6 -178°; O4-C5-C6-C7 116°; C6-C7-C8-C9 -57°,0.92

## C=C[C@@H](OC/C=C\[C@H]1CO1)OC(F)(F)F

conformer,shape,energy above the lowest (kcal/mol)
1,C1-C2-C3-O4 129°; C2-C3-O4-C5 -168°; C3-O4-C5-C6 72°; O4-C5-C6-C7 -131°; C6-C7-C8-C9 150°,0.00
2,C1-C2-C3-O4 118°; C2-C3-O4-C5 -173°; C3-O4-C5-C6 67°; O4-C5-C6-C7 23°; C6-C7-C8-C9 163°,0.06
3,C1-C2-C3-O4 10°; C2-C3-O4-C5 -166°; C3-O4-C5-C6 72°; O4-C5-C6-C7 -129°; C6-C7-C8-C9 149°,0.23
4,C1-C2-C3-O4 -126°; C2-C3-O4-C5 54°; C3-O4-C5-C6 -100°; O4-C5-C6-C7 125°; C6-C7-C8-C9 156°,0.84
5,C1-C2-C3-O4 8°; C2-C3-O4-C5 -171°; C3-O4-C5-C6 171°; O4-C5-C6-C7 132°; C6-C7-C8-C9 146°,1.18

## C#C/C=C/C=C/[SiH3]

conformer,shape,energy above the lowest (kcal/mol)
1,C3-C4-C5-C6 -180°,0.00
2,C3-C4-C5-C6 29°,3.13